Computed geometry and vibrations (isolated molecules, Å, at the energy minimum)

N#CC1CCN(CN)CC1, C7H13N3:

23
N#CC1CCN(CN)CC1 C7H13N3
H 0.43 -1.34 2.04
H 0.33 1.21 -1.00
C -0.14 -0.43 1.82
H 1.47 0.79 2.60
N -0.45 3.00 1.50
H 1.55 0.08 -1.62
H -1.13 0.51 -2.72
N -1.58 -0.35 -2.44
H 0.13 -1.51 -2.52
H 2.39 1.39 0.32
N 0.02 -0.86 -0.57
H 2.37 -0.35 0.65
C -0.65 -1.27 -1.80
H -1.54 0.25 0.35
H -2.35 -0.12 -1.83
C 0.13 2.01 1.60
C 1.74 0.53 0.47
C -0.90 -0.63 0.53
H -0.83 -0.25 2.65
H -1.19 -2.19 -1.57
C 0.85 0.73 1.70
H -1.56 -1.50 0.61
C 0.90 0.29 -0.77

Vibrational wavenumbers, cm⁻¹: 67, 108, 152, 161, 261, 270, 288, 341, 389, 410, 456, 462, 585, 605, 672, 774, 814, 836, 844, 883, 928, 939, 1016, 1030, 1067, 1084, 1105, 1127, 1152, 1162, 1193, 1215, 1264, 1318, 1342, 1344, 1361, 1365, 1386, 1388, 1401, 1414, 1434, 1479, 1488, 1492, 1505, 1516, 1666, 2287, 2939, 2941, 3054, 3055, 3056, 3072, 3073, 3077, 3109, 3109, 3111, 3520, 3610
Zero-point energy: 535.8 kJ/mol
Entropy at 298.15 K (vibrations below 60 cm^-1 counted as 60): 400.9 J/(mol K)
Rotational constants (GHz): 2.180, 0.915, 0.864

O=C(Nc1ccccc1)Nc1ccns1, C10H9N3OS:

24
O=C(Nc1ccccc1)Nc1ccns1 C10H9N3OS
C -0.45 3.34 -1.35
N -0.21 -1.25 0.25
H -0.02 -0.33 0.61
H 1.95 0.43 -0.52
C -0.22 -2.18 2.52
C 1.55 2.53 -0.29
C -0.39 -1.43 -1.10
H -1.12 4.15 -1.59
H -0.57 -0.44 -2.81
H 0.93 4.58 -0.27
H -0.38 -3.63 4.18
H 0.02 -1.27 3.05
C -0.36 -2.29 1.16
O -0.71 -2.51 -1.57
S -0.74 -3.91 0.75
N -0.71 -4.44 2.31
C -0.43 -3.44 3.12
C -0.76 2.05 -1.76
C 0.09 0.99 -1.44
H -1.67 1.85 -2.31
N -0.21 -0.32 -1.88
C 1.26 1.24 -0.72
C 0.70 3.58 -0.60
H 2.45 2.71 0.28

Vibrational wavenumbers, cm⁻¹: 28, 40, 62, 92, 100, 146, 218, 294, 346, 350, 398, 415, 430, 462, 489, 534, 560, 610, 625, 648, 698, 711, 738, 755, 769, 787, 794, 856, 859, 881, 917, 935, 991, 1009, 1018, 1032, 1049, 1065, 1099, 1175, 1194, 1240, 1262, 1276, 1316, 1319, 1349, 1362, 1441, 1482, 1502, 1531, 1538, 1602, 1636, 1652, 1762, 3185, 3188, 3197, 3197, 3204, 3215, 3224, 3624, 3636
Zero-point energy: 473.2 kJ/mol
Entropy at 298.15 K (vibrations below 60 cm^-1 counted as 60): 474.6 J/(mol K)
Rotational constants (GHz): 1.379, 0.270, 0.238

[N-]=[N+]=CCc1ccccc1, C8H8N2:

18
[N-]=[N+]=CCc1ccccc1 C8H8N2
C -0.47 0.05 1.61
C -0.37 0.58 -0.85
C 0.49 -1.00 -2.46
H 1.17 -2.86 -1.64
H -1.55 0.15 1.72
N -0.57 2.34 2.39
H 0.73 -1.26 -3.48
H -0.26 0.95 -2.96
C 0.43 -1.56 -0.11
C -0.07 0.24 -2.16
C 0.17 1.33 2.07
H 1.23 1.50 2.10
C -0.12 -0.32 0.19
C 0.74 -1.90 -1.43
H -0.17 -0.77 2.27
H -0.79 1.55 -0.63
N -1.24 3.22 2.68
H 0.63 -2.26 0.69

Vibrational wavenumbers, cm⁻¹: 20, 23, 144, 203, 270, 332, 410, 431, 469, 528, 576, 598, 628, 710, 756, 819, 859, 895, 928, 988, 1006, 1018, 1049, 1059, 1101, 1172, 1197, 1199, 1223, 1228, 1305, 1343, 1369, 1438, 1476, 1490, 1533, 1635, 1654, 2120, 3036, 3080, 3171, 3172, 3187, 3196, 3208, 3239
Zero-point energy: 373.8 kJ/mol
Entropy at 298.15 K (vibrations below 60 cm^-1 counted as 60): 390.4 J/(mol K)
Rotational constants (GHz): 3.846, 0.696, 0.609

O=[N+]([O-])c1cc2ccc3ccccc3c2cn1, C13H8N2O2:

25
O=[N+]([O-])c1cc2ccc3ccccc3c2cn1 C13H8N2O2
C 1.01 2.08 -2.28
N -0.90 -2.63 3.69
C -1.28 -1.46 0.33
H 0.40 2.39 -4.30
H 0.87 -0.67 3.36
C -0.73 0.82 -3.36
H 1.76 2.86 -2.29
O -1.75 -3.50 3.67
C 0.82 1.34 -1.09
H -1.32 0.61 -4.24
C 0.25 1.82 -3.40
N -1.45 -2.15 1.43
C -0.93 0.08 -2.21
H -1.92 -1.74 -0.50
C 0.47 -0.12 1.30
H 2.35 2.40 0.00
C -0.16 0.33 -1.05
C -0.33 -0.42 0.18
C -0.68 -1.83 2.46
O -0.18 -2.36 4.65
C 1.45 0.92 1.22
H 2.05 1.14 2.09
H -1.69 -0.69 -2.21
C 0.28 -0.86 2.48
C 1.61 1.62 0.07

Vibrational wavenumbers, cm⁻¹: 28, 55, 95, 152, 157, 227, 255, 301, 325, 398, 429, 439, 494, 501, 518, 537, 542, 561, 616, 662, 718, 749, 758, 760, 775, 808, 832, 833, 882, 885, 926, 946, 947, 973, 992, 1004, 1014, 1059, 1114, 1134, 1165, 1180, 1209, 1243, 1259, 1310, 1328, 1360, 1382, 1393, 1401, 1456, 1475, 1479, 1534, 1551, 1607, 1612, 1650, 1657, 1671, 3179, 3181, 3188, 3195, 3199, 3208, 3218, 3232
Zero-point energy: 484.0 kJ/mol
Entropy at 298.15 K (vibrations below 60 cm^-1 counted as 60): 457.1 J/(mol K)
Rotational constants (GHz): 1.444, 0.263, 0.222

CC(=O)NCC(=O)C[C@@H](C)O, C7H13NO3:

24
CC(=O)NCC(=O)C[C@@H](C)O C7H13NO3
N -0.18 1.08 -2.00
H -0.87 1.47 -2.61
H -1.86 -1.79 1.14
H -0.61 -2.42 0.02
H 0.63 -0.73 -1.37
C -1.18 -0.37 -0.27
H -0.06 3.56 -2.53
C -0.93 -1.56 0.61
H -0.54 -2.64 3.11
C -0.34 -0.28 -1.55
O -1.96 0.51 0.01
C 0.38 -2.40 2.58
H 0.69 -3.28 2.01
C 0.48 3.39 -1.60
H 1.50 3.75 -1.70
O 1.17 1.54 -0.25
H -0.14 -0.35 2.20
H -0.84 -0.87 -2.32
H 0.00 3.94 -0.80
H 1.15 -2.16 3.30
C 0.52 1.94 -1.22
H 1.40 -0.09 0.63
O 1.41 -0.99 0.99
C 0.17 -1.24 1.63

Vibrational wavenumbers, cm⁻¹: 43, 60, 77, 90, 112, 145, 160, 239, 265, 304, 319, 366, 422, 458, 477, 483, 567, 602, 619, 699, 716, 833, 850, 885, 927, 956, 1008, 1036, 1057, 1064, 1106, 1136, 1150, 1172, 1250, 1269, 1302, 1314, 1339, 1373, 1391, 1406, 1409, 1469, 1472, 1478, 1480, 1492, 1494, 1507, 1555, 1729, 1779, 3018, 3043, 3048, 3062, 3069, 3117, 3125, 3127, 3137, 3147, 3154, 3649, 3659
Zero-point energy: 533.9 kJ/mol
Entropy at 298.15 K (vibrations below 60 cm^-1 counted as 60): 462.2 J/(mol K)
Rotational constants (GHz): 2.011, 0.671, 0.582

Nc1cccn1C(F)(F)F, C5H5F3N2:

15
Nc1cccn1C(F)(F)F C5H5F3N2
C -0.52 -1.61 -1.14
F 2.09 0.68 1.29
H -0.48 2.38 -1.33
F 0.22 1.19 2.22
N -0.16 1.94 -0.48
H -0.63 2.35 0.32
C -0.29 0.56 -0.56
H -1.18 0.07 -2.48
F 1.04 -0.79 2.46
H 0.33 -2.37 0.77
H -0.77 -2.50 -1.69
C -0.74 -0.26 -1.56
C 0.88 0.20 1.60
C 0.04 -1.59 0.10
N 0.17 -0.25 0.47

Vibrational wavenumbers, cm⁻¹: 50, 99, 201, 220, 258, 340, 400, 410, 482, 570, 603, 620, 652, 694, 700, 747, 777, 795, 876, 897, 1031, 1056, 1128, 1135, 1204, 1216, 1277, 1292, 1376, 1399, 1494, 1550, 1624, 1669, 3252, 3265, 3302, 3543, 3644
Zero-point energy: 274.2 kJ/mol
Entropy at 298.15 K (vibrations below 60 cm^-1 counted as 60): 382.6 J/(mol K)
Rotational constants (GHz): 2.237, 1.263, 0.940